**Reaction enthalpies from bond strengths, calculated (gas phase, 298.15 K, bond dissociation enthalpies in kcal/mol, ±0.5 kcal/mol)**

CS(=O)(=O)OCC(F)F + OO -> CO + O=S(=O)(O)OCC(F)F; broken C-S in CS(=O)(=O)OCC(F)F 79.1, O-O in OO 50.1; formed C-O in CO 91.8, S-O in O=S(=O)(O)OCC(F)F 93.2; ΔH 129.2 - 185.0 = -55.8 kcal/mol

CS(=O)(=O)OCC(N)=O + C -> CNC(=O)COS(C)(=O)=O + [H][H]; broken N-H in CS(=O)(=O)OCC(N)=O 114.3, C-H in C 104.7; formed N-C in CNC(=O)COS(C)(=O)=O 97.4, H-H in [H][H] 104.1; ΔH 219.0 - 201.5 = 17.5 kcal/mol

CS(=O)(=O)OCCC#N + Br -> N#CCCBr + CS(=O)(=O)O; broken C-O in CS(=O)(=O)OCCC#N 87.4, Br-H in Br 87.2; formed C-Br in N#CCCBr 70.2, O-H in CS(=O)(=O)O 108.0; ΔH 174.6 - 178.2 = -3.6 kcal/mol